Calculated heats of reaction (gas phase, 298.15 K, ±0.03 eV)

reaction: type; reaction enthalpy (eV); Gibbs energy of reaction (eV); log10 K
- Clc1ccc(C=CCC2CC2)cc1 + [H][H] (hydrogen) = CC(C)CC=Cc1ccc(Cl)cc1: opening of the three-membered ring with hydrogen; -1.649; -1.301; 22.0
- Clc1ccc(C=CCC2CC2)cc1 + O[N+](=O)[O-] (nitric acid) = O=[N+]([O-])c1cc(Cl)ccc1C=CCC1CC1 + O (water): nitration of the aromatic ring with nitric acid; -1.122; -1.040; 17.6